Conformers, computed (gas phase, atoms numbered as in the SMILES, hydrogens last, from a machine-learned potential, ±0.4 kJ/mol)

OCC[SiH3]:

conformer,shape,ΔE (kJ/mol)
1,H5-O1-C2-C3 -178°; O1-C2-C3-Si4 52°,0.0
2,H5-O1-C2-C3 179°; O1-C2-C3-Si4 -180°,0.1
3,H5-O1-C2-C3 60°; O1-C2-C3-Si4 177°,0.3
4,H5-O1-C2-C3 -61°; O1-C2-C3-Si4 68°,2.9

OCCc1ccccc1:

conformer,shape,ΔE (kJ/mol)
1,H10-O1-C2-C3 -58°; O1-C2-C3-C4 62°; C2-C3-C4-C5 81°,0.0
2,H10-O1-C2-C3 180°; O1-C2-C3-C4 180°; C2-C3-C4-C5 -89°,4.9
3,H10-O1-C2-C3 -64°; O1-C2-C3-C4 -178°; C2-C3-C4-C5 -90°,5.4
4,H10-O1-C2-C3 -174°; O1-C2-C3-C4 68°; C2-C3-C4-C5 -83°,6.7
5,H10-O1-C2-C3 69°; O1-C2-C3-C4 73°; C2-C3-C4-C5 -57°,10.9